Reaction thermochemistry (computed, isolated molecules, 298.15 K, machine-learned potential, ±0.8 kcal/mol):

reaction: type, heat of reaction (kcal/mol), Gibbs energy of reaction (kcal/mol)
CC(C)(C)c1cncnc1C(=O)O + chlorine (ClCl) -> CC(C)(CCl)c1cncnc1C(=O)O + hydrogen chloride (Cl): chlorination of a saturated carbon, -29.3, -28.6
CC(C)(C)c1cncnc1C(=O)O + chlorine (ClCl) -> CC(C)(C)c1cnc(Cl)nc1C(=O)O + hydrogen chloride (Cl): chlorination of the aromatic ring, -29.0, -28.5
CC(C)(C)c1cncnc1C(=O)O + methane (C) -> Cc1ncncc1C(C)(C)C + formic acid (O=CO): exchange of groups with methane, 5.4, 2.5
CC(C)(C)c1cncnc1C(=O)O + methylamine (CN) -> CNC(=O)c1ncncc1C(C)(C)C + water (O): condensation of the acid with methylamine, -9.3, -9.0
CC(C)(C)c1cnnc(CC(=O)C2CC2)c1 + hydrogen ([H][H]) -> CCCC(=O)Cc1cc(C(C)(C)C)cnn1: opening of the three-membered ring with hydrogen, -33.9, -25.9
CC(C)(C)c1cnnc(CC(=O)C2CC2)c1 + chlorine (ClCl) -> CC(C)(C)c1cnnc(CC(=O)C2CC2)c1Cl + hydrogen chloride (Cl): chlorination of the aromatic ring, -25.3, -24.3
CC(C)(C)c1cnnc(CC(=O)C2CC2)c1 + methane (C) -> CCc1cc(C(C)(C)C)cnn1 + formylcyclopropane (O=CC1CC1): exchange of groups with methane, 10.5, 7.6
CC(C)(C)c1cnnc(CC(=O)C2CC2)c1 + chlorine (ClCl) -> CC(C)(CCl)c1cnnc(CC(=O)C2CC2)c1 + hydrogen chloride (Cl): chlorination of a saturated carbon, -27.4, -26.6
CC(C)(C)c1cnnc(CCCc2ccccc2[Si](C)(C)C)c1 + chlorine (ClCl) -> CC(C)(C)c1cnnc(CCCc2cc(Cl)ccc2[Si](C)(C)C)c1 + hydrogen chloride (Cl): chlorination of the aromatic ring, -30.9, -30.1
CC(C)(C)c1cnnc(CCCc2ccccc2[Si](C)(C)C)c1 + chlorine (ClCl) -> CC(C)(C)c1cnnc(CCC(Cl)c2ccccc2[Si](C)(C)C)c1 + hydrogen chloride (Cl): chlorination of a saturated carbon, -29.3, -28.2
CC(C)(C)c1cnnc(CCCc2ccccc2[Si](C)(C)C)c1 + chlorine (ClCl) -> CC(C)(C)c1cnnc(CCCc2ccccc2[Si](C)(C)CCl)c1 + hydrogen chloride (Cl): chlorination of a saturated carbon, -26.1, -25.1
CC(C)(C)c1cnnc(CCCc2ccccc2[Si](C)(C)C)c1 + methane (C) -> CCc1cc(C(C)(C)C)cnn1 + CCc1ccccc1[Si](C)(C)C: exchange of groups with methane, 5.3, 0.5
CC(C)(C)c1cnnnc1 + chlorine (ClCl) -> CC(C)(CCl)c1cnnnc1 + hydrogen chloride (Cl): chlorination of a saturated carbon, -27.4, -26.9
CC(C)(C)c1cnnnc1 + methane (C) -> ethane (CC) + CC(C)c1cnnnc1: exchange of groups with methane, 4.3, 2.7
CC(C)(C)c1cnnnc1 + chlorine (ClCl) -> CC(C)(C)c1cnnnc1Cl + hydrogen chloride (Cl): chlorination of the aromatic ring, -26.9, -26.0
CC(C)(C)c1cnnnc1 + nitric acid (O[N+](=O)[O-]) -> CC(C)(C)c1cnnnc1[N+](=O)[O-] + water (O): nitration of the aromatic ring with nitric acid, -21.1, -19.6
CC(C)(C)c1cnns1 + methane (C) -> isobutane (CC(C)C) + Cc1cnns1: exchange of groups with methane, 4.8, 2.4
CC(C)(C)c1cnns1 + nitric acid (O[N+](=O)[O-]) -> CC(C)(C)c1snnc1[N+](=O)[O-] + water (O): nitration of the aromatic ring with nitric acid, -21.0, -19.4
CC(C)(C)c1cnns1 + chlorine (ClCl) -> CC(C)(C)c1snnc1Cl + hydrogen chloride (Cl): chlorination of the aromatic ring, -26.0, -25.3
CC(C)(C)c1cnns1 + chlorine (ClCl) -> CC(C)(CCl)c1cnns1 + hydrogen chloride (Cl): chlorination of a saturated carbon, -27.5, -26.9
CC(C)(C)c1coc(C(=O)NC2(C=NO)CC2)c1 + chlorine (ClCl) -> CC(C)(C)c1coc(C(=O)NC2(C=NO)CC2Cl)c1 + hydrogen chloride (Cl): chlorination of a saturated carbon, -26.1, -25.8
CC(C)(C)c1coc(C(=O)NC2(C=NO)CC2)c1 + chlorine (ClCl) -> CC(C)(C)c1coc(C(=O)NC2(C=NO)CC2)c1Cl + hydrogen chloride (Cl): chlorination of the aromatic ring, -23.8, -23.4
CC(C)(C)c1coc(C(=O)NC2(C=NO)CC2)c1 + hydrogen ([H][H]) -> CC(C)(C)c1coc(C(=O)NC2(CNO)CC2)c1: hydrogenation of the C=N bond, -15.1, -6.7
CC(C)(C)c1coc(C(=O)NC2(C=NO)CC2)c1 + water (O) -> CC(C)(C)c1coc(C(=O)O)c1 + NC1(C=NO)CC1: hydrolysis of the C(=O)-N bond, 5.6, 3.1